# Bond lengths and angles of Cc1ccsc1NS(=O)(=O)c1ccccc1NN (computed, gas phase, atoms numbered as in the SMILES, hydrogens last)

bond	length (Å)
C1-C2	1.494
C2:C3	1.426
C3:C4	1.364
C4:S5	1.710
S5:C6	1.731
C6-N7	1.412
N7-S8	1.657
S8=O9	1.434
S8=O10	1.422
S8-C11	1.752
C11:C12	1.392
C12:C13	1.385
C13:C14	1.391
C14:C15	1.387
C15:C16	1.397
C16-N17	1.395
N17-N18	1.415
C6:C2	1.369
C16:C11	1.408

angle	value (degrees)
C1-C2-C3	124.5
C1-C2-C6	124.6
C3-C2-C6	110.8
C2-C3-C4	113.5
C3-C4-S5	111.9
C4-S5-C6	91.1
S5-C6-N7	121.4
S5-C6-C2	112.6
N7-C6-C2	126.0
C6-N7-S8	118.3
N7-S8-O9	104.3
N7-S8-O10	107.4
N7-S8-C11	104.8
O9-S8-O10	121.2